Acidities (computed, gas phase, 298.15 K, machine-learned potential, ±0.4 kcal/mol):

**O=C(O)CCCCBr**

ion formed	atom	deprotonation enthalpy (kcal/mol)
O=C([O-])CCCCBr	O	340.2
O=C(O)[CH-]CCCBr	C	360.6

**OB(O)CCCBr**

ion formed	atom	deprotonation enthalpy (kcal/mol)
[O-]B(O)CCCBr	O	350.1

**CC(Cl)CCC#N**

ion formed	atom	deprotonation enthalpy (kcal/mol)
CC(Cl)C[CH-]C#N	C	365.1

**CC(Cl)CCCN**

ion formed	atom	deprotonation enthalpy (kcal/mol)
CC(Cl)CCC[NH-]	N	390.6